# Bonds broken and formed, calculated (isolated molecules, 298.15 K, bond dissociation enthalpies in kJ/mol, from a machine-learned potential, ±2 kJ/mol)

C1CC2CNCNC2N1 + hydrogen chloride (Cl) → ClC1CC2CNCNC2N1 + hydrogen ([H][H]): ΔH 31.5 kJ/mol
  broken: C-H in C1CC2CNCNC2N1 378.8, Cl-H in hydrogen chloride (Cl) 431.1
  formed: C-Cl in ClC1CC2CNCNC2N1 343.0, H-H in hydrogen ([H][H]) 435.4